Heats of reaction (calculated, isolated molecules, 298.15 K, ±1.8 to 4 kJ/mol):

reaction,heat of reaction (kJ/mol),ΔG (kJ/mol)
COc1cccc2ccc([N+](=O)[O-])c([N+](=O)[O-])c12 + water (O) ⇌ COc1cccc2ccc([N+](=O)[O-])cc12 + nitric acid (O[N+](=O)[O-]),63.2,56.0
C[N+]([O-])=CCl + hydrogen bromide (Br) ⇌ C[N+]([O-])=CBr + hydrogen chloride (Cl),-4.9,-4.9
C#CC(C)CC + formic acid (O=CO) ⇌ C#CC(C)CC(=O)O + methane (C),-38.7,-30.9
O=[N+]([O-])c1cccc(CCCC2CC2)c1 + water (O) ⇌ c1ccc(CCCC2CC2)cc1 + nitric acid (O[N+](=O)[O-]),129.4,123.8
OCCC(Cl)C(O)CO + hydrogen chloride (Cl) ⇌ OCCCC(O)CO + chlorine (ClCl),126.9,125.4
COC(C)(O)CSCBr ⇌ CC(=O)CSCBr + methanol (CO),46.8,-11.2